**Reaction thermochemistry (computed, gas phase, 298.15 K, ±0.6 kcal/mol)**

reaction	type	ΔH (kcal/mol)	ΔG (kcal/mol)
CC(=O)OC=CCC#N + Cl -> CC(=O)OCC(Cl)CC#N	addition of hydrogen chloride to the C=C bond	-15.0	-3.2
CC(=O)OC=CCC#N + O -> CC(=O)OC=CCC(N)=O	addition of water to the C≡N bond	-18.7	-6.9
CC(=O)OC=CCC#N + C -> CC#N + CC=COC(C)=O	exchange of groups with methane	-0.1	-1.8
CC(=O)OC=CCC#N + Br -> CC(=O)OCC(Br)CC#N	addition of hydrogen bromide to the C=C bond	-17.0	-5.3
CC(=O)OC=CCC#N + Cl -> CC(=O)OC(Cl)CCC#N	addition of hydrogen chloride to the C=C bond	-16.3	-5.4
CC(=O)OC=CCC#N + O -> CC(=O)OC(O)CCC#N	addition of water to the C=C bond	-20.4	-8.5
CC(=O)OC=CCC#N + C -> C=COC(C)=O + CCC#N	exchange of groups with methane	2.6	0.5
CC(=O)OC=CCC#N + O -> CC(=O)OCC(O)CC#N	addition of water to the C=C bond	-13.0	-1.0
CC(=O)OC=CCC(C)(C)C + [H][H] -> CC(=O)OCCCC(C)(C)C	hydrogenation of the C=C bond	-27.4	-18.9
CC(=O)OC=CCC(C)(C)C + Br -> CC(=O)OCC(Br)CC(C)(C)C	addition of hydrogen bromide to the C=C bond	-14.5	-3.2
CC(=O)OC=CCC(C)(C)C + C=CC=C -> CC(=O)OC1CC=CCC1CC(C)(C)C	Diels-Alder reaction with 1,3-butadiene	-38.6	-23.3
CC(=O)OC=CCC(C)(C)C + Cl -> CC(=O)OC(Cl)CCC(C)(C)C	addition of hydrogen chloride to the C=C bond	-14.6	-3.8
CC(=O)OC=CCC(C)(C)C + ClCl -> CC(=O)OC=CCC(C)(C)CCl + Cl	chlorination of a saturated carbon	-28.2	-27.5
CC(=O)OC=CCC(C)(C)C + O -> CC(=O)OCC(O)CC(C)(C)C	addition of water to the C=C bond	-9.0	2.3
CC(=O)OC=CCC(C)(C)C + Cl -> CC(=O)OCC(Cl)CC(C)(C)C	addition of hydrogen chloride to the C=C bond	-13.1	-1.9
CC(=O)OC=CCC(C)(C)C + O -> CC(=O)OC(O)CCC(C)(C)C	addition of water to the C=C bond	-15.1	-3.2
CC(=O)OC=CCC1CC1 + O -> CC(=O)OC(O)CCC1CC1	addition of water to the C=C bond	-18.6	-6.7
CC(=O)OC=CCC1CC1 + O -> CC(=O)O + OC=CCC1CC1	hydrolysis of the C(=O)-O bond	0.5	-0.2
CC(=O)OC=CCC1CC1 + Cl -> CC(=O)OC(Cl)CCC1CC1	addition of hydrogen chloride to the C=C bond	-15.1	-3.6
CC(=O)OC=CCC1CC1 + C -> CC + O=COC=CCC1CC1	exchange of groups with methane	10.3	10.0
CC(=O)OC=CCC1CC1 + [H][H] -> CC(=O)OC=CCC(C)C	opening of the three-membered ring with hydrogen	-38.3	-30.1
CC(=O)OC=CCC1CC1 + ClCl -> CC(=O)OC=CC(Cl)C1CC1 + Cl	chlorination of a saturated carbon	-30.5	-29.9
CC(=O)OC=CCC1CC1 + Br -> CC(=O)OC(Br)CCC1CC1	addition of hydrogen bromide to the C=C bond	-17.6	-6.1
CC(=O)OC=CCC1CC1 + [H][H] -> CCCCC=COC(C)=O	opening of the three-membered ring with hydrogen	-36.3	-28.3
CC(=O)OC=CCCC#N + ClCl -> CC(=O)OC=CCC(Cl)C#N + Cl	chlorination of a saturated carbon	-23.9	-23.3
CC(=O)OC=CCCC#N + C -> CC#N + CCC=COC(C)=O	exchange of groups with methane	2.6	0.3
CC(=O)OC=CCCC#N + O -> CC(=O)OCC(O)CCC#N	addition of water to the C=C bond	-11.3	-0.1
CC(=O)OC=CCCC#N + O -> CC(=O)O + N#CCCC=CO	hydrolysis of the C(=O)-O bond	1.0	-0.7
CC(=O)OC=CCCC#N + C -> C#N + CCCC=COC(C)=O	exchange of groups with methane	10.4	9.3
CC(=O)OC=CCCC#N + Cl -> CC(=O)OCC(Cl)CCC#N	addition of hydrogen chloride to the C=C bond	-14.0	-3.7
CC(=O)OC=CCCC#N + O -> CC(=O)OC=CCCC(N)=O	addition of water to the C≡N bond	-16.6	-6.7
CC(=O)OC=CCCC#N + Br -> CC(=O)OCC(Br)CCC#N	addition of hydrogen bromide to the C=C bond	-16.5	-6.0
CC(=O)OC=CCCN + O -> CC(=O)OC(O)CCCN	addition of water to the C=C bond	-16.8	-4.8
CC(=O)OC=CCCN + O -> CC(=O)O + NCCC=CO	hydrolysis of the C(=O)-O bond	-3.4	-4.0
CC(=O)OC=CCCN + Cl -> CC(=O)OC(Cl)CCCN	addition of hydrogen chloride to the C=C bond	-14.9	-3.5
CC(=O)OC=CCCN + C -> CCC=COC(C)=O + CN	exchange of groups with methane	5.3	2.9
CC(=O)OC=CCCN + Br -> CC(=O)OC(Br)CCCN	addition of hydrogen bromide to the C=C bond	-16.5	-5.4
CC(=O)OC=CCCN + Br -> CC(=O)OCC(Br)CCN	addition of hydrogen bromide to the C=C bond	-17.0	-5.4
CC(=O)OC=CCCN + ClCl -> NCCC=COC(=O)CCl + Cl	chlorination of a saturated carbon	-22.6	-21.6
CC(=O)OC=CCCN + O -> CC(=O)OCC(O)CCN	addition of water to the C=C bond	-11.9	0.1
CC(=O)OCC=CC(=O)O + BrBr -> CC(=O)OCC(Br)C(Br)C(=O)O	addition of bromine to the C=C bond	-22.3	-10.3
CC(=O)OCC=CC(=O)O + C=CC=C -> CC(=O)OCC1CC=CCC1C(=O)O	Diels-Alder reaction with 1,3-butadiene	-40.1	-24.1
CC(=O)OCC=CC(=O)O + C -> C=CC(=O)O + CCOC(C)=O	exchange of groups with methane	4.0	1.9
CC(=O)OCC=CC(=O)O + ClCl -> O=C(O)C=CCOC(=O)CCl + Cl	chlorination of a saturated carbon	-22.5	-21.4
CC(=O)OCC=CC(=O)O + Br -> CC(=O)OCCC(Br)C(=O)O	addition of hydrogen bromide to the C=C bond	-13.4	-2.3
CC(=O)OCC=CC(=O)O + C -> CC=CCOC(C)=O + O=CO	exchange of groups with methane	9.5	7.3
CC(=O)OCC=CC(=O)O + Cl -> CC(=O)OCCC(Cl)C(=O)O	addition of hydrogen chloride to the C=C bond	-11.3	0.2
CC(=O)OCC=CC(=O)O + Cl -> CC(=O)OCC(Cl)CC(=O)O	addition of hydrogen chloride to the C=C bond	-13.5	-1.9
CC(=O)OCC=CC(C)(C)C + Cl -> CC(=O)OCC(Cl)CC(C)(C)C	addition of hydrogen chloride to the C=C bond	-14.2	-2.8
CC(=O)OCC=CC(C)(C)C + O -> CC(=O)OCC(O)CC(C)(C)C	addition of water to the C=C bond	-10.1	1.4
CC(=O)OCC=CC(C)(C)C + [H][H] -> CC(=O)OCCCC(C)(C)C	hydrogenation of the C=C bond	-28.5	-19.8
CC(=O)OCC=CC(C)(C)C + Cl -> CC(=O)OCCC(Cl)C(C)(C)C	addition of hydrogen chloride to the C=C bond	-15.8	-4.5
CC(=O)OCC=CC(C)(C)C + Br -> CC(=O)OCC(Br)CC(C)(C)C	addition of hydrogen bromide to the C=C bond	-15.5	-4.1
CC(=O)OCC=CC(C)(C)C + ClCl -> CC(=O)OC(Cl)C=CC(C)(C)C + Cl	chlorination of a saturated carbon	-30.4	-29.8
CC(=O)OCC=CC(C)(C)C + BrBr -> CC(=O)OCC(Br)C(Br)C(C)(C)C	addition of bromine to the C=C bond	-25.9	-13.2
CC(=O)OCC=CC(C)(C)C + Br -> CC(=O)OCCC(Br)C(C)(C)C	addition of hydrogen bromide to the C=C bond	-17.3	-6.0
CC(=O)OCC=CC(C)C + Br -> CC(=O)OCC(Br)CC(C)C	addition of hydrogen bromide to the C=C bond	-17.3	-6.2
CC(=O)OCC=CC(C)C + O -> CC(=O)OCC(O)CC(C)C	addition of water to the C=C bond	-11.5	0.7
CC(=O)OCC=CC(C)C + O -> CC(=O)O + CC(C)C=CCO	hydrolysis of the C(=O)-O bond	3.8	2.2
CC(=O)OCC=CC(C)C + O -> CC(=O)OCCC(O)C(C)C	addition of water to the C=C bond	-10.8	1.0
CC(=O)OCC=CC(C)C + C -> C=CC(C)C + CCOC(C)=O	exchange of groups with methane	3.8	1.4
CC(=O)OCC=CC(C)C + ClCl -> CC(=O)OC(Cl)C=CC(C)C + Cl	chlorination of a saturated carbon	-30.3	-29.7
CC(=O)OCC=CC(C)C + Cl -> CC(=O)OCCC(Cl)C(C)C	addition of hydrogen chloride to the C=C bond	-16.6	-5.2
CC(=O)OCC=CC(C)C + BrBr -> CC(=O)OCC(Br)C(Br)C(C)C	addition of bromine to the C=C bond	-28.4	-15.9
CC(=O)OCC=CC(F)(F)F + ClCl -> CC(=O)OC(Cl)C=CC(F)(F)F + Cl	chlorination of a saturated carbon	-28.5	-27.6
CC(=O)OCC=CC(F)(F)F + O -> CC(=O)OCCC(O)C(F)(F)F	addition of water to the C=C bond	-12.3	-0.7
CC(=O)OCC=CC(F)(F)F + Cl -> CC(=O)OCC(Cl)CC(F)(F)F	addition of hydrogen chloride to the C=C bond	-15.9	-4.5
CC(=O)OCC=CC(F)(F)F + C=CC=C -> CC(=O)OCC1CC=CCC1C(F)(F)F	Diels-Alder reaction with 1,3-butadiene	-42.1	-26.4
CC(=O)OCC=CC(F)(F)F + Br -> CC(=O)OCC(Br)CC(F)(F)F	addition of hydrogen bromide to the C=C bond	-17.8	-6.3
CC(=O)OCC=CC(F)(F)F + O -> CC(=O)OCC(O)CC(F)(F)F	addition of water to the C=C bond	-13.7	-1.2
CC(=O)OCC=CC(F)(F)F + C -> CC + O=COCC=CC(F)(F)F	exchange of groups with methane	10.2	10.0
CC(=O)OCC=CC(F)(F)F + O -> CC(=O)O + OCC=CC(F)(F)F	hydrolysis of the C(=O)-O bond	3.5	1.9
CC(=O)OCC=CC1CC1 + C -> C=CCOC(C)=O + CC1CC1	exchange of groups with methane	6.7	4.6
CC(=O)OCC=CC1CC1 + [H][H] -> CC(=O)OCC=CC(C)C	opening of the three-membered ring with hydrogen	-36.5	-28.6
CC(=O)OCC=CC1CC1 + [H][H] -> CCCC=CCOC(C)=O	opening of the three-membered ring with hydrogen	-35.0	-27.2
CC(=O)OCC=CC1CC1 + BrBr -> CC(=O)OCC(Br)C(Br)C1CC1	addition of bromine to the C=C bond	-28.7	-16.5
CC(=O)OCC=CC1CC1 + C=CC=C -> CC(=O)OCC1CC=CCC1C1CC1	Diels-Alder reaction with 1,3-butadiene	-39.1	-23.6
CC(=O)OCC=CC1CC1 + C -> CC=CC1CC1 + COC(C)=O	exchange of groups with methane	5.5	3.1
CC(=O)OCC=CC1CC1 + Cl -> CC(=O)OCC(Cl)CC1CC1	addition of hydrogen chloride to the C=C bond	-14.7	-3.6
CC(=O)OCC=CC1CC1 + ClCl -> CC(=O)OC(Cl)C=CC1CC1 + Cl	chlorination of a saturated carbon	-29.1	-28.5
CC(=O)OCC=CC1CO1 + O -> CC(=O)O + OCC=CC1CO1	hydrolysis of the C(=O)-O bond	3.1	1.4
CC(=O)OCC=CC1CO1 + C=CC=C -> CC(=O)OCC1CC=CCC1C1CO1	Diels-Alder reaction with 1,3-butadiene	-41.0	-25.8
CC(=O)OCC=CC1CO1 + O -> CC(=O)OCC=CC(O)CO	opening of the epoxide with water	-21.6	-11.3
CC(=O)OCC=CC1CO1 + C -> C=CC1CO1 + CCOC(C)=O	exchange of groups with methane	2.9	0.6
CC(=O)OCC=CC1CO1 + Cl -> CC(=O)OCCC(Cl)C1CO1	addition of hydrogen chloride to the C=C bond	-15.3	-4.3
CC(=O)OCC=CC1CO1 + ClCl -> CC(=O)OCC=CC1OC1Cl + Cl	chlorination of a saturated carbon	-30.1	-29.2
CC(=O)OCC=CC1CO1 + BrBr -> CC(=O)OCC(Br)C(Br)C1CO1	addition of bromine to the C=C bond	-27.9	-15.8
CC(=O)OCC=CC1CO1 + ClCl -> O=C(CCl)OCC=CC1CO1 + Cl	chlorination of a saturated carbon	-23.0	-22.0
CC(=O)OCC=CC=O + C -> CC=CC=O + COC(C)=O	exchange of groups with methane	2.7	0.5
CC(=O)OCC=CC=O + [H][H] -> CC(=O)OCCCC=O	hydrogenation of the C=C bond	-27.9	-18.6
CC(=O)OCC=CC=O + OO -> CC(=O)OCC=CC(=O)O + O	oxidation of the C(=O)-H group with hydrogen peroxide	-87.1	-85.7
CC(=O)OCC=CC=O + O -> CC(=O)OCC=CC(O)O	hydration of the carbonyl group	-3.1	8.1
CC(=O)OCC=CC=O + NO -> CC(=O)OCC=CC=NO + O	oxime formation	-13.8	-12.2
CC(=O)OCC=CC=O + Cl -> CC(=O)OCC(Cl)CC=O	addition of hydrogen chloride to the C=C bond	-12.9	-1.3
CC(=O)OCC=CC=O + Br -> CC(=O)OCC(Br)CC=O	addition of hydrogen bromide to the C=C bond	-14.2	-3.0
CC(=O)OCC=CC=O + [H][H] -> CC(=O)OCC=CCO	hydrogenation of the C=O bond	-15.3	-5.3